Calculated proton affinities (isolated molecules, 298.15 K, machine-learned potential, ±2 kJ/mol):

c1ncc2c(n1)CC2:

ion formed: atom; proton affinity (kJ/mol)
c1nc2c(c[nH+]1)CC2: N; 916.7
c1ncc2c([nH+]1)CC2: N; 906.8

COCOC(=O)OCS:

COCOC(=[OH+])OCS: O; 834.7
COCOC(=O)OC[SH2+]: S; 749.3
COCOC(=O)[OH+]CS: O; 747.7

NCC(=O)NCC(F)(F)F:

[NH3+]CC(=O)NCC(F)(F)F: N; 899.1
NCC(=[OH+])NCC(F)(F)F: O; 888.4

NCC(=O)CCC(N)=O:

NC(=O)CCC(=O)C[NH3+]: N; 966.6